Calculated heats of reaction (isolated molecules, 298.15 K, machine-learned potential, ±0.03 eV):

reaction: type; ΔH (eV); ΔG (eV)
N#Cc1nc(Cl)ccc1O + hydrogen chloride (Cl) = N#Cc1ncccc1O + chlorine (ClCl): reverse of the chlorination of the aromatic ring; 1.254; 1.234
N#Cc1nccc(Cl)c1O + hydrogen chloride (Cl) = N#Cc1ncccc1O + chlorine (ClCl): reverse of the chlorination of the aromatic ring; 1.146; 1.124
N#Cc1nc(Cl)ccc1S + hydrogen chloride (Cl) = N#Cc1ncccc1S + chlorine (ClCl): reverse of the chlorination of the aromatic ring; 1.265; 1.245
N#Cc1ncc(Cl)cc1S + hydrogen chloride (Cl) = N#Cc1ncccc1S + chlorine (ClCl): reverse of the chlorination of the aromatic ring; 1.199; 1.179